Enthalpies of isomers of C15H20N6O3 (computed, gas phase, 298.15 K, ±0.3 kcal/mol)

| isomer | relative enthalpy (kcal/mol) |
| --- | --- |
| O=C(ONc1ncno1)c1c[nH]c(CN[C@@H]2C[C@@H]3CCCC[C@H]32)n1 | 9.0 |
| O=C(ONc1ncno1)c1c[nH]c(CN[C@@H]2C[C@H]3CCCC[C@@H]32)n1 | 7.4 |
| O=C(ONc1ncno1)c1c[nH]c(CN[C@@H]2C[C@@H]3CCCC[C@@H]32)n1 | 0.8 |
| O=C(ONc1ncno1)c1c[nH]c(CN[C@@H]2C[C@H]3CCCC[C@H]32)n1 | 0.0 |